## Proton affinities of COC1CCC(C(F)F)C1, calculated (isolated molecules, 298.15 K, machine-learned potential, ±0.02 eV)

| ion formed | atom | proton affinity (eV) |
| --- | --- | --- |
| C[OH+]C1CCC(C(F)F)C1 | O | 8.773 |